Reaction thermochemistry, calculated (gas phase, 298.15 K, machine-learned potential, ±0.7 kcal/mol)

reaction: heat of reaction (kcal/mol); ΔG (kcal/mol)
- CP(C)c1cocn1 + ClCl (chlorine) ⇌ CP(C)c1coc(Cl)n1 + Cl (hydrogen chloride): -26.0; -25.5
- C=COCCC + ClCl (chlorine) ⇌ C=COCCCCl + Cl (hydrogen chloride): -29.0; -28.5
- C=CC(OC=Cc1ccncc1)[Si](C)(C)C + C (methane) ⇌ C=COC(C=C)[Si](C)(C)C + Cc1ccncc1: 7.3; 3.8
- O=C(OCF)OCCO + ClCl (chlorine) ⇌ O=C(OCCO)OC(F)Cl + Cl (hydrogen chloride): -27.9; -27.3
- COC(=O)C(O)C(=O)OC[N+](=O)[O-] + C (methane) ⇌ CC(=O)OC[N+](=O)[O-] + COC(=O)CO: -0.3; -3.7
- C=CCCC(=N)OC[Si](C)(C)C + BrBr (bromine) ⇌ C[Si](C)(C)COC(=N)CCC(Br)CBr: -29.9; -16.4